**Calculated reaction enthalpies from bond strengths (isolated molecules, 298.15 K, bond dissociation enthalpies in kcal/mol, from a machine-learned potential, ±0.5 kcal/mol)**

CC(=O)CC(=S)CC(=O)O + Br -> O=C(O)CC(=S)CBr + CC=O; broken C-C in CC(=O)CC(=S)CC(=O)O 66.2, Br-H in Br 87.2; formed C-Br in O=C(O)CC(=S)CBr 52.1, C-H in CC=O 89.1; ΔH 153.4 - 141.2 = 12.2 kcal/mol

CC(=O)CC(=S)[Si](C)(C)C + ClCl -> C[Si](C)(C)C(=S)CC(=O)CCl + Cl; broken C-H in CC(=O)CC(=S)[Si](C)(C)C 96.2, Cl-Cl in ClCl 57.8; formed C-Cl in C[Si](C)(C)C(=S)CC(=O)CCl 75.6, H-Cl in Cl 103.0; ΔH 154.0 - 178.6 = -24.6 kcal/mol

CC(=O)CC(=S)c1ccncc1 + O -> Oc1ccncc1 + CC(=O)CC=S; broken C-C in CC(=O)CC(=S)c1ccncc1 97.8, O-H in O 118.6; formed C-O in Oc1ccncc1 112.4, C-H in CC(=O)CC=S 91.6; ΔH 216.4 - 204.0 = 12.4 kcal/mol